Calculated bonds broken and formed (isolated molecules, 298.15 K, bond dissociation enthalpies in kJ/mol, from a machine-learned potential, ±2 kJ/mol):

CN(C)c1cccc(CN)n1 + O (water) -> NCc1cccc(O)n1 + CNC (dimethylamine)
Broken: C-N in CN(C)c1cccc(CN)n1 401.3, O-H in O (water) 496.4
Formed: C-O in NCc1cccc(O)n1 480.3, N-H in CNC (dimethylamine) 392.6
ΔH = 897.7 - 872.9 = 24.8 kJ/mol

CC(=O)Nc1cc(Br)cc(C=O)c1 + Cl (hydrogen chloride) -> O=Cc1cc(Br)cc(NC(=O)CCl)c1 + [H][H] (hydrogen)
Broken: C-H in CC(=O)Nc1cc(Br)cc(C=O)c1 410.0, Cl-H in Cl (hydrogen chloride) 431.1
Formed: C-Cl in O=Cc1cc(Br)cc(NC(=O)CCl)c1 331.0, H-H in [H][H] (hydrogen) 435.4
ΔH = 841.1 - 766.4 = 74.7 kJ/mol

C#CCCC(=O)OOC(C)=O + N (ammonia) -> C#CCCC(N)=O + CC(=O)OO (peracetic acid)
Broken: C-O in C#CCCC(=O)OOC(C)=O 357.6, N-H in N (ammonia) 448.6
Formed: C-N in C#CCCC(N)=O 413.3, O-H in CC(=O)OO (peracetic acid) 403.9
ΔH = 806.2 - 817.2 = -11.0 kJ/mol